Computed conformers (gas phase, atoms numbered as in the SMILES, hydrogens last, machine-learned potential, ±0.4 kJ/mol)

CN(C)[C@H]1CC[C@@H]1Oc1ccccc1

conformer: shape, energy above the lowest (kJ/mol)
- 1: C1-N2-C4-C5 -172°; C6-C7-O8-C9 78°; C7-O8-C9-C10 -3°, 0.00
- 2: C1-N2-C4-C5 -60°; C6-C7-O8-C9 76°; C7-O8-C9-C10 179°, 8.23
- 3: C1-N2-C4-C5 -48°; C6-C7-O8-C9 166°; C7-O8-C9-C10 -153°, 8.60
- 4: C1-N2-C4-C5 65°; C6-C7-O8-C9 155°; C7-O8-C9-C10 -38°, 10.28

CO[C@H]1Nc2cc(SC)cc(C(C)=O)c2[C@]1(S)C(F)(F)P(C)C

- 1: C1-O2-C3-N4 81°; C6-C7-S8-C9 -3°; C10-C11-C12-C13 -66°; C15-C16-S17-H37 -50°; C15-C16-C18-F19 -39°, 0.00
- 2: C1-O2-C3-N4 67°; C6-C7-S8-C9 -179°; C10-C11-C12-C13 80°; C15-C16-S17-H37 82°; C15-C16-C18-F19 79°, 1.03
- 3: C1-O2-C3-N4 -43°; C6-C7-S8-C9 -1°; C10-C11-C12-C13 7°; C15-C16-S17-H37 -63°; C15-C16-C18-F19 -61°, 4.84
- 4: C1-O2-C3-N4 82°; C6-C7-S8-C9 99°; C10-C11-C12-C13 -67°; C15-C16-S17-H37 -51°; C15-C16-C18-F19 -40°, 5.26
- 5: C1-O2-C3-N4 70°; C6-C7-S8-C9 1°; C10-C11-C12-C13 58°; C15-C16-S17-H37 -85°; C15-C16-C18-F19 -169°, 6.59

CO[C@H]1Nc2cc(SC)cc(C(C)=O)c2[C@@]1(S)C(F)(F)P(C)C

- 1: C1-O2-C3-N4 88°; C6-C7-S8-C9 1°; C10-C11-C12-C13 64°; C15-C16-S17-H37 50°; C15-C16-C18-F19 42°, 0.00
- 2: C1-O2-C3-N4 72°; C6-C7-S8-C9 179°; C10-C11-C12-C13 69°; C15-C16-S17-H37 49°; C15-C16-C18-F19 -71°, 0.59
- 3: C1-O2-C3-N4 146°; C6-C7-S8-C9 179°; C10-C11-C12-C13 35°; C15-C16-S17-H37 39°; C15-C16-C18-F19 59°, 19.69
- 4: C1-O2-C3-N4 77°; C6-C7-S8-C9 -115°; C10-C11-C12-C13 36°; C15-C16-S17-H37 30°; C15-C16-C18-F19 175°, 29.73
- 5: C1-O2-C3-N4 152°; C6-C7-S8-C9 -177°; C10-C11-C12-C13 -31°; C15-C16-S17-H37 79°; C15-C16-C18-F19 173°, 30.38

C[C@](CN)(CC(F)(F)/C=N/O)c1ccc(Oc2nnno2)s1

- 1: C1-C2-C3-N4 -179°; C2-C3-N4-H28 164°; C1-C2-C5-C6 -53°; C2-C5-C6-F7 73°; C5-C6-C9-N10 109°, 0.00
- 2: C1-C2-C3-N4 -63°; C2-C3-N4-H28 -92°; C1-C2-C5-C6 175°; C2-C5-C6-F7 -70°; C5-C6-C9-N10 -3°, 2.29
- 3: C1-C2-C3-N4 -64°; C2-C3-N4-H28 149°; C1-C2-C5-C6 175°; C2-C5-C6-F7 -67°; C5-C6-C9-N10 -105°, 7.12
- 4: C1-C2-C3-N4 -64°; C2-C3-N4-H28 56°; C1-C2-C5-C6 177°; C2-C5-C6-F7 -180°; C5-C6-C9-N10 74°, 7.88
- 5: C1-C2-C3-N4 61°; C2-C3-N4-H28 -85°; C1-C2-C5-C6 -53°; C2-C5-C6-F7 -43°; C5-C6-C9-N10 3°, 9.11

COCC[C@H]1CCc2nnc(Br)c(OC(F)(F)F)c21

- 1: C1-O2-C3-C4 179°; O2-C3-C4-C5 -58°; C3-C4-C5-C6 -178°; C11-C13-O14-C15 -98°; C13-O14-C15-F16 178°, 0.00
- 2: C1-O2-C3-C4 -176°; O2-C3-C4-C5 77°; C3-C4-C5-C6 -175°; C11-C13-O14-C15 -96°; C13-O14-C15-F16 174°, 3.32
- 3: C1-O2-C3-C4 179°; O2-C3-C4-C5 57°; C3-C4-C5-C6 57°; C11-C13-O14-C15 -100°; C13-O14-C15-F16 177°, 3.70
- 4: C1-O2-C3-C4 178°; O2-C3-C4-C5 59°; C3-C4-C5-C6 72°; C11-C13-O14-C15 -98°; C13-O14-C15-F16 -66°, 6.29
- 5: C1-O2-C3-C4 -178°; O2-C3-C4-C5 -68°; C3-C4-C5-C6 69°; C11-C13-O14-C15 -100°; C13-O14-C15-F16 55°, 6.80

O=C(O)CN[SiH3]

- 1: O1-C2-O3-H7 0°; O1-C2-C4-N5 7°; C2-C4-N5-Si6 -176°, 0.00
- 2: O1-C2-O3-H7 -1°; O1-C2-C4-N5 -8°; C2-C4-N5-Si6 -89°, 1.14
- 3: O1-C2-O3-H7 -179°; O1-C2-C4-N5 169°; C2-C4-N5-Si6 132°, 5.71
- 4: O1-C2-O3-H7 0°; O1-C2-C4-N5 155°; C2-C4-N5-Si6 -84°, 6.79
- 5: O1-C2-O3-H7 1°; O1-C2-C4-N5 -154°; C2-C4-N5-Si6 156°, 8.06

13
O=C(O)CN[SiH3] conformer 1, 0.00 kJ/mol
O 1.31 1.36 1.49
C 1.03 1.44 0.33
O 1.46 2.44 -0.46
C 0.20 0.45 -0.44
N -0.36 -0.53 0.45
Si -1.29 -1.87 -0.05
H 2.00 3.01 0.09
H -0.57 1.01 -0.97
H 0.86 0.02 -1.21
H 0.07 -0.51 1.36
H -2.46 -1.41 -0.83
H -0.55 -2.81 -0.93
H -1.72 -2.58 1.17

13
O=C(O)CN[SiH3] conformer 2, 1.14 kJ/mol
O 0.63 1.56 -1.22
C -0.36 1.41 -0.56
O -1.50 2.09 -0.78
C -0.49 0.49 0.63
N 0.64 -0.37 0.83
Si 0.73 -1.92 0.08
H -1.33 2.68 -1.53
H -0.67 1.13 1.50
H -1.40 -0.09 0.51
H 1.50 0.14 0.90
H 0.70 -1.89 -1.40
H 1.99 -2.54 0.52
H -0.44 -2.70 0.52

13
O=C(O)CN[SiH3] conformer 3, 5.71 kJ/mol
O 0.36 -2.79 -1.31
C 0.45 -1.61 -1.11
O 0.93 -0.75 -2.01
C -0.00 -0.96 0.20
N 0.43 0.42 0.33
Si -0.69 1.66 0.81
H 0.91 0.12 -1.59
H -1.09 -1.01 0.19
H 0.34 -1.60 1.01
H 1.36 0.50 0.70
H 0.03 2.94 0.73
H -1.21 1.48 2.18
H -1.82 1.60 -0.13

13
O=C(O)CN[SiH3] conformer 4, 6.79 kJ/mol
O 0.05 0.46 -2.67
C 0.36 0.59 -1.51
O 1.63 0.62 -1.09
C -0.64 0.79 -0.38
N -0.21 0.38 0.94
Si -0.34 -1.25 1.47
H 2.18 0.53 -1.88
H -0.89 1.85 -0.39
H -1.54 0.25 -0.66
H 0.57 0.92 1.28
H 0.10 -1.28 2.87
H 0.47 -2.22 0.69
H -1.75 -1.65 1.34